Conformers of CC1(O[C@]2(C)C[C@](O)(F)[C@H](S(=O)(=O)CN)C[C@H]2Cl)CC1 (computed, gas phase, atoms numbered as in the SMILES, hydrogens last, machine-learned potential, ±0.1 kcal/mol)

conformer	shape	relative energy (kcal/mol)
1	C1-C2-O3-C4 66°; C2-O3-C4-C5 35°; C6-C7-O8-H29 169°; C7-C10-S11-O12 174°; C10-S11-C14-N15 -170°; hydrogen bond O8-H···O13 1.88 Å	0.00
2	C1-C2-O3-C4 69°; C2-O3-C4-C5 -77°; C6-C7-O8-H29 -42°; C7-C10-S11-O12 -49°; C10-S11-C14-N15 59°; O3 on C4 equatorial; C5 on C4 axial; O8 on C7 axial; F9 on C7 equatorial; S11 on C10 axial; Cl18 on C17 equatorial	0.74
3	C1-C2-O3-C4 67°; C2-O3-C4-C5 33°; C6-C7-O8-H29 174°; C7-C10-S11-O12 171°; C10-S11-C14-N15 -174°; hydrogen bond O8-H···O13 2.00 Å	1.09
4	C1-C2-O3-C4 -93°; C2-O3-C4-C5 23°; C6-C7-O8-H29 171°; C7-C10-S11-O12 45°; C10-S11-C14-N15 -168°; hydrogen bond O8-H···O12 1.96 Å	1.13
5	C1-C2-O3-C4 -61°; C2-O3-C4-C5 82°; C6-C7-O8-H29 177°; C7-C10-S11-O12 -88°; C10-S11-C14-N15 -71°; hydrogen bond O8-H···O13 1.97 Å	3.12